Enthalpies of isomers, computed (gas phase, 298.15 K):

C10H20N6O4S (±0.013 eV)

isomer: enthalpy above the lowest of these (eV)
C[C@@H]1C[C@@](O)(NN)C[C@@H](/C=N/O)N1C#C[C@@H](N)S(N)(=O)=O: 0.000
C[C@@H]1C[C@@](O)(NN)C[C@@H](/C=N\O)N1C#C[C@@H](N)S(N)(=O)=O: 0.028
C[C@@H]1C[C@@](O)(NN)C[C@H](/C=N/O)N1C#C[C@H](N)S(N)(=O)=O: 0.077
C[C@@H]1C[C@@](O)(NN)C[C@@H](/C=N\O)N1C#C[C@H](N)S(N)(=O)=O: 0.169

C10H13F2N6O3P (±0.014 eV)

C=CC[C@@H](C(C)=O)[P@@](C(F)F)N(C(N)=O)C(=O)c1nnn[nH]1: 0.000
C=CC[C@@H](C(C)=O)[P@](C(F)F)N(C(N)=O)C(=O)c1nnn[nH]1: 0.236

C12H14N4O (±0.03 eV)

CN(C)c1ccccc1NC(=O)c1cn[nH]c1: 0.000
c1cnc2c(c1)C[C@@H](Oc1cn[nH]n1)CCC2: 0.598
c1cncc(COc2[nH]nc3c2NCCC3)c1: 0.933
CCN(C(=O)c1cnc[nH]1)c1[nH]cc2c1CC2: 1.056

C16H14O2 (±0.03 eV)

O=C(O)c1cccc(/C=C/Cc2ccccc2)c1: 0.000
Cc1ccc(C(=O)C(=O)Cc2ccccc2)cc1: 0.411
COc1ccc2cc(Cc3ccccc3)oc2c1: 0.862
O=C(/C=C/Oc1ccccc1)Cc1ccccc1: 1.167
Cc1ccc(C(=C=O)COc2ccccc2)cc1: 1.434

C6H8O4S (±0.009 eV)

CS[C@@H]1C[C@@H](C(=O)O)OC1=O: 0.000
CS[C@@H]1C[C@H](C(=O)O)OC1=O: 0.004

C14H12O2S (±0.012 eV)

O=C1OC[C@@H](c2cccs2)[C@@H]1c1ccccc1: 0.000
O=C1OC[C@@H](c2cccs2)[C@H]1c1ccccc1: 0.044